## Torsional energies (computed, isolated molecules, the rest relaxed at each angle, atoms numbered as in the SMILES, hydrogens last, ±0.1 kcal/mol)

### C1=CC(c2ccco2)C=CC1

C2-C3-C4-C5 angle (degrees): energy (kcal/mol)
0: 0.3
15: 0.0
30: 0.1
45: 0.4
60: 0.7
75: 0.6
90: 0.2
105: 0.0
120: 0.2
135: 0.6
150: 1.2
165: 2.1
180: 2.7
195: 2.1
210: 1.2
225: 0.6
240: 0.2
255: 0.0
270: 0.2
285: 0.6
300: 0.7
315: 0.4
330: 0.1
345: 0.0

### COC[C@@H]1CS1

O2-C3-C4-C5 angle (degrees): energy (kcal/mol)
0: 2.6
15: 1.9
30: 1.8
45: 2.5
60: 3.8
75: 5.4
90: 6.2
105: 5.4
120: 3.5
135: 1.7
150: 0.7
165: 0.7
180: 1.6
195: 2.9
210: 3.7
225: 3.4
240: 2.1
255: 0.7
270: 0.0
285: 0.2
300: 1.1
315: 2.4
330: 3.4
345: 3.4

### O=[N+]([O-])[C@@H]1C=CCC1

O1-N2-C4-C5 angle (degrees): energy (kcal/mol)
0: 1.1
15: 1.1
30: 0.9
45: 0.7
60: 0.4
75: 0.1
90: 0.0
105: 0.2
120: 0.6
135: 1.0
150: 1.1
165: 1.1
180: 1.1
195: 1.1
210: 0.9
225: 0.6
240: 0.4
255: 0.1
270: 0.0
285: 0.2
300: 0.6
315: 1.0
330: 1.1
345: 1.1